## Isomers, computed (isolated molecules, 298.15 K)

### C8H9F (±0.8 kJ/mol)

| isomer | enthalpy above the lowest of these (kJ/mol) |
| --- | --- |
| C#C/C=C\[C@@H]1C[C@H]1CF | 0 |
| C#C/C=C\[C@@H]1C[C@@H]1CF | 3 |
| C#C/C=C/[C@@H]1C[C@@H]1CF | 6 |
| C#C/C=C/[C@@H]1C[C@H]1CF | 6 |

### C5H6ClF (±0.7 kJ/mol)

| isomer | enthalpy above the lowest of these (kJ/mol) |
| --- | --- |
| F/C=C\C=C\CCl | 0 |
| F/C=C/C=C/CCl | 2 |
| F/C=C\C=C/CCl | 6 |
| F/C=C/C=C\CCl | 8 |

### C14H14O (±3 kJ/mol)

| isomer | enthalpy above the lowest of these (kJ/mol) |
| --- | --- |
| CCc1cccc2ccc(C(C)=O)cc12 | 0 |
| Oc1cccc(CCc2ccccc2)c1 | 34 |
| COc1cccc(Cc2ccccc2)c1 | 84 |
| c1ccc([C@@H](c2ccco2)C2CC2)cc1 | 194 |
| C#C[C@@H]1C[C@@H](c2ccccc2)CCC1=O | 203 |
| C=C[C@H]1C=C[C@H](Oc2ccccc2)C=C1 | 238 |
| C#CCc1cccc(/C=C/CC(C)=O)c1 | 262 |
| C#C/C=C(\c1ccc(OC)cc1)C1CC1 | 381 |

### C11H14N2 (±1 kJ/mol)

| isomer | enthalpy above the lowest of these (kJ/mol) |
| --- | --- |
| Cc1ccc(/N=C/C=C/CN)cc1 | 0 |
| Cc1ccc(/N=C\C=C\CN)cc1 | 11 |
| Cc1ccc(/N=C/C=C\CN)cc1 | 13 |
| Cc1ccc(/N=C\C=C/CN)cc1 | 23 |